Computed geometry (isolated molecules, Å, at the energy minimum)

28
C11H14N2O
N -2.5305 -0.3071 0.4458
H -1.5069 -2.0700 -0.1957
H -3.1365 1.1451 -0.9122
H -4.0158 -1.3498 1.4876
H -1.8510 -1.9214 1.5337
N 1.2488 -2.5939 2.2470
C 3.1073 1.4162 -1.8121
C -1.5556 -1.3618 0.6464
C 0.6452 -1.8110 1.6473
H -0.2244 0.0934 1.4783
O 0.4556 -0.5648 -0.3626
C 1.5617 0.2475 -0.3907
C -0.1491 -0.8228 0.8870
H 1.4633 0.2144 -2.5232
C 3.7835 1.8938 -0.6909
H 3.4441 1.6831 -2.8037
H -4.0628 -1.6030 -0.2704
H -4.6001 -0.0641 0.4273
H -1.3941 0.8683 -0.8768
H 3.8620 1.8915 1.4507
C 2.0001 0.5966 -1.6668
H 1.9240 0.4274 1.7331
C -3.8709 -0.8656 0.5236
H -2.4518 -0.3026 -1.6816
C 2.2297 0.7090 0.7370
H 4.6471 2.5318 -0.8055
C 3.3412 1.5360 0.5731
C -2.3639 0.3837 -0.8259
SMILES: CN(C)C[C@@H](C#N)Oc1ccccc1

17
C5H6F4OS
H 0.7633 0.2500 2.0702
C 1.1343 -0.8122 -2.3755
C -0.2792 0.3677 1.7797
F -2.0955 1.8487 1.8897
H -0.7684 0.0375 -1.9657
H -0.7319 -1.7430 -2.0135
C -0.2072 -0.8503 -1.6812
F 1.7859 0.3348 -2.0484
F 0.9440 -0.7979 -3.7172
H -0.2647 2.5377 1.5532
C -0.7652 1.7524 2.1166
C -0.0272 -0.9061 -0.1894
H -0.8835 -0.3801 2.2912
H 1.7767 -1.6525 -2.1205
S 0.5900 -2.1848 0.6041
O -0.4146 0.2402 0.3671
F -0.5567 1.9578 3.4395
SMILES: FC(F)COC(=S)CC(F)F

28
C10H18
H 0.6246 -1.5077 -1.2826
C -0.6094 -2.4304 0.2214
C 1.5571 0.5944 0.3911
H -0.9650 2.9807 -2.3090
H -1.0408 -1.7236 -1.7752
H 1.7484 2.5969 1.0193
C -0.1018 -0.5942 1.8524
C -0.5706 0.9390 -1.7019
H 0.4696 0.9250 -2.0376
H 2.0859 -0.2544 -0.0292
H -1.6679 -2.4423 0.4995
H 0.0288 -2.7041 2.2682
C 0.2185 -2.0253 1.4354
H -2.0078 2.4041 -1.0109
H 1.2815 -2.1144 1.1967
C -0.4091 -1.4490 -0.9276
H -1.7770 0.0150 -0.2028
C -0.7253 -0.0109 -0.5175
H -0.2719 1.3833 1.0574
H -0.3321 2.8393 -0.6761
H 3.2859 1.8048 0.3695
H -1.1687 0.5500 -2.5298
C -0.9913 2.3719 -1.4064
H -1.1489 -0.5466 2.1671
C 0.1019 0.4160 0.7121
H 0.5051 -0.2979 2.7095
H -0.3537 -3.4427 -0.0953
C 2.2337 1.7232 0.6023
SMILES: C=C[C@@H]1CCCC[C@@H]1CC

28
C10H18
H -0.8883 -1.3183 -1.8743
H 0.8340 -2.6365 -0.4826
H 2.5308 -2.1966 -0.5706
C 1.3124 -0.8166 0.5538
H -0.3241 0.9284 3.8585
H 2.0530 -0.0114 0.4839
C -0.0823 -0.1913 0.5536
C -0.0683 0.2031 3.0872
H -0.8156 -0.9995 0.6866
H -1.2519 1.2447 1.6335
H -0.7107 -0.6681 3.2251
C -0.3715 0.4729 -0.8043
H 1.9853 -0.3184 -2.0907
C 1.5184 -1.7907 -0.5993
C -0.1494 -0.5140 -1.9566
H -2.5621 0.2958 -0.7271
H -0.3399 -0.0064 -2.9036
H -1.3116 3.0359 -1.2808
H 1.4904 -1.3248 1.5019
H 0.3323 1.3061 -0.9252
H 0.4499 1.6271 1.5554
H 1.3682 -1.8209 -2.7574
C -0.2568 0.8033 1.6999
H 0.9595 -0.1106 3.2615
C -1.7637 1.0191 -0.8747
C 1.2498 -1.1134 -1.9353
H -3.1082 2.6129 -1.1902
C -2.0794 2.2883 -1.1284
SMILES: C=C[C@@H]1CCCC[C@H]1CC

21
C8H9NO2S
H -2.5178 2.4423 -2.4346
H -0.3265 3.4082 -1.8192
H 2.3900 -2.8143 1.4796
S -3.7401 -0.0315 -1.8362
H -1.5360 -1.1132 -0.2234
H 3.7498 -1.1472 2.4250
O 2.9968 -0.8650 1.9058
C -1.8272 1.8809 -1.8213
C -2.1646 0.6070 -1.3697
H -3.6221 -1.2012 -1.2012
C 0.7973 -1.4774 1.1150
N 0.8914 -0.2465 0.5537
C -0.0508 0.4273 -0.2389
C 0.2936 1.7042 -0.6875
C -0.5952 2.4202 -1.4735
C -1.2832 -0.1279 -0.5780
C 2.0160 -1.8893 1.9209
O -0.1465 -2.2402 1.0248
H 1.6688 -2.1026 2.9329
H 1.2517 2.1288 -0.4185
H 1.7548 0.2372 0.7443
SMILES: O=C(CO)Nc1cccc(S)c1

24
C9H11NO2S
H -2.1215 -2.0906 1.8558
H 1.8730 -3.1506 0.7350
C -0.1419 0.1929 -1.7162
N -1.2441 1.0748 -2.0803
H 2.1115 1.9964 0.4791
C -0.1863 -0.8052 -0.6110
C -1.2562 -1.9533 1.2232
H 1.8049 -1.4674 -1.0654
O -1.3858 1.9907 0.6650
H -0.0939 -3.4628 2.2117
C 1.1853 1.7852 1.0078
H -2.1843 -0.4037 0.0812
H 1.1666 2.3164 1.9572
C 0.9479 -1.5986 -0.4165
H -1.9481 1.0739 -1.3442
C -1.2936 -0.9997 0.2102
H 0.3973 -0.1673 -2.5845
S -0.1574 2.4385 0.0703
C -0.1180 -2.7243 1.4234
C -0.0312 1.6737 -1.5262
O 0.0841 3.8365 -0.1244
C 0.9870 -2.5476 0.5959
H 0.5634 2.2736 -2.2021
H 1.0413 0.7185 1.1548
SMILES: CS(=O)(=O)[C@@H]1N[C@@H]1c1ccccc1